Calculated bond dissociation enthalpy by substituent (gas phase, 298.15 K, ±2 kJ/mol)

| substituent | molecule | product | bond dissociation enthalpy (kJ/mol) |
| --- | --- | --- | --- |
| methoxy | COCNS(=O)(=O)CC(C)(C)C | COC[NH] + CC(C)(C)C[S](=O)=O | 312 |
| methoxycarbonyl | COC(=O)CNS(=O)(=O)CC(C)(C)C | COC(=O)C[NH] + CC(C)(C)C[S](=O)=O | 306 |
| fluoro | CC(C)(C)CS(=O)(=O)NCF | CC(C)(C)C[S](=O)=O + [NH]CF | 310 |
| ethyl | CCCNS(=O)(=O)CC(C)(C)C | CCC[NH] + CC(C)(C)C[S](=O)=O | 308 |
| mercapto | CC(C)(C)CS(=O)(=O)NCS | CC(C)(C)C[S](=O)=O + [NH]CS | 304 |
| hydroxy | CC(C)(C)CS(=O)(=O)NCO | CC(C)(C)C[S](=O)=O + [NH]CO | 317 |
| formyl | CC(C)(C)CS(=O)(=O)NCC=O | CC(C)(C)C[S](=O)=O + [NH]CC=O | 307 |
| phenyl | CC(C)(C)CS(=O)(=O)NCc1ccccc1 | CC(C)(C)C[S](=O)=O + [NH]Cc1ccccc1 | 315 |
| H | CNS(=O)(=O)CC(C)(C)C | C[NH] + CC(C)(C)C[S](=O)=O | 306 |
| isopropyl | CC(C)CNS(=O)(=O)CC(C)(C)C | CC(C)C[NH] + CC(C)(C)C[S](=O)=O | 308 |
| nitro | CC(C)(C)CS(=O)(=O)NC[N+](=O)[O-] | CC(C)(C)C[S](=O)=O + [NH]C[N+](=O)[O-] | 305 |
| methyl | CCNS(=O)(=O)CC(C)(C)C | CC[NH] + CC(C)(C)C[S](=O)=O | 307 |
| aminomethyl | CC(C)(C)CS(=O)(=O)NCCN | CC(C)(C)C[S](=O)=O + [NH]CCN | 312 |
| acetamido | CC(=O)NCNS(=O)(=O)CC(C)(C)C | CC(=O)NC[NH] + CC(C)(C)C[S](=O)=O | 320 |
| methylthio | CSCNS(=O)(=O)CC(C)(C)C | CSC[NH] + CC(C)(C)C[S](=O)=O | 307 |
| ethynyl | C#CCNS(=O)(=O)CC(C)(C)C | C#CC[NH] + CC(C)(C)C[S](=O)=O | 309 |
| amino | CC(C)(C)CS(=O)(=O)NCN | CC(C)(C)C[S](=O)=O + [NH]CN | 311 |
| carboxy | CC(C)(C)CS(=O)(=O)NCC(=O)O | CC(C)(C)C[S](=O)=O + [NH]CC(=O)O | 305 |
| hydroxymethyl | CC(C)(C)CS(=O)(=O)NCCO | CC(C)(C)C[S](=O)=O + [NH]CCO | 306 |
| acetoxy | CC(=O)OCNS(=O)(=O)CC(C)(C)C | CC(=O)OC[NH] + CC(C)(C)C[S](=O)=O | 319 |
| benzyl | CC(C)(C)CS(=O)(=O)NCCc1ccccc1 | CC(C)(C)C[S](=O)=O + [NH]CCc1ccccc1 | 317 |
| dimethylamino | CN(C)CNS(=O)(=O)CC(C)(C)C | CN(C)C[NH] + CC(C)(C)C[S](=O)=O | 313 |
| tert-butyl | CC(C)(C)CNS(=O)(=O)CC(C)(C)C | CC(C)(C)C[NH] + CC(C)(C)C[S](=O)=O | 306 |
| chloro | CC(C)(C)CS(=O)(=O)NCCl | CC(C)(C)C[S](=O)=O + [NH]CCl | 310 |
| bromo | CC(C)(C)CS(=O)(=O)NCBr | CC(C)(C)C[S](=O)=O + [NH]CBr | 311 |
| carbamoyl | CC(C)(C)CS(=O)(=O)NCC(N)=O | CC(C)(C)C[S](=O)=O + [NH]CC(N)=O | 302 |
| vinyl | C=CCNS(=O)(=O)CC(C)(C)C | C=CC[NH] + CC(C)(C)C[S](=O)=O | 308 |
| cyclopropyl | CC(C)(C)CS(=O)(=O)NCC1CC1 | CC(C)(C)C[S](=O)=O + [NH]CC1CC1 | 311 |
| cyano | CC(C)(C)CS(=O)(=O)NCC#N | CC(C)(C)C[S](=O)=O + N#CC[NH] | 309 |
| acetyl | CC(=O)CNS(=O)(=O)CC(C)(C)C | CC(=O)C[NH] + CC(C)(C)C[S](=O)=O | 308 |
| methylsulfonyl | CC(C)(C)CS(=O)(=O)NCS(C)(=O)=O | CC(C)(C)C[S](=O)=O + CS(=O)(=O)C[NH] | 310 |
| trifluoromethyl | CC(C)(C)CS(=O)(=O)NCC(F)(F)F | CC(C)(C)C[S](=O)=O + [NH]CC(F)(F)F | 309 |

| substituent | molecule | product | bond dissociation enthalpy (kJ/mol) |
| --- | --- | --- | --- |
| hydroxymethyl | O=CCCCCO | [CH2]CC=O + [CH2]CO | 373 |
| methylthio | CSCCCC=O | [CH2]SC + [CH2]CC=O | 343 |
| bromo | O=CCCCBr | [CH2]CC=O + [CH2]Br | 378 |
| vinyl | C=CCCCC=O | [CH2]C=C + [CH2]CC=O | 313 |
| carbamoyl | NC(=O)CCCC=O | [CH2]C(N)=O + [CH2]CC=O | 364 |
| isopropyl | CC(C)CCCC=O | [CH2]C(C)C + [CH2]CC=O | 371 |
| dimethylamino | CN(C)CCCC=O | [CH2]N(C)C + [CH2]CC=O | 341 |
| acetoxy | CC(=O)OCCCC=O | [CH2]OC(C)=O + [CH2]CC=O | 376 |
| H | CCCC=O | [CH3] + [CH2]CC=O | 374 |
| benzyl | O=CCCCCc1ccccc1 | [CH2]CC=O + [CH2]Cc1ccccc1 | 375 |
| aminomethyl | NCCCCC=O | [CH2]CN + [CH2]CC=O | 374 |
| hydroxy | O=CCCCO | [CH2]CC=O + [CH2]O | 364 |
| trifluoromethyl | O=CCCCC(F)(F)F | [CH2]CC=O + [CH2]C(F)(F)F | 388 |
| cyano | N#CCCCC=O | [CH2]C#N + [CH2]CC=O | 351 |
| methyl | CCCCC=O | [CH2]C + [CH2]CC=O | 370 |
| propynyl | CC#CCCCC=O | [CH2]C#CC + [CH2]CC=O | 329 |
| formyl | O=CCCCC=O | [CH2]C=O + [CH2]CC=O | 349 |
| 2-furyl | O=CCCCc1ccco1 | [CH2]CC=O + [CH2]c1ccco1 | 314 |
| methylsulfonyl | CS(=O)(=O)CCCC=O | [CH2]S(C)(=O)=O + [CH2]CC=O | 392 |
| trifluoromethoxy | O=CCCCOC(F)(F)F | [CH2]CC=O + [CH2]OC(F)(F)F | 384 |
| ethynyl | C#CCCCC=O | C#C[CH2] + [CH2]CC=O | 331 |
| carboxy | O=CCCCC(=O)O | [CH2]CC=O + [CH2]C(=O)O | 363 |
| cyclopropyl | O=CCCCC1CC1 | [CH2]CC=O + [CH2]C1CC1 | 362 |
| methoxy | COCCCC=O | [CH2]OC + [CH2]CC=O | 365 |
| ethyl | CCCCCC=O | [CH2]CC + [CH2]CC=O | 372 |
| mercapto | O=CCCCS | [CH2]CC=O + [CH2]S | 350 |
| difluoromethyl | O=CCCCC(F)F | [CH2]CC=O + [CH2]C(F)F | 384 |
| nitro | O=CCCC[N+](=O)[O-] | [CH2]CC=O + [CH2][N+](=O)[O-] | 381 |
| amino | NCCCC=O | [CH2]N + [CH2]CC=O | 346 |
| fluoromethyl | O=CCCCCF | [CH2]CC=O + [CH2]CF | 378 |
| dimethylphosphino | CP(C)CCCC=O | [CH2]P(C)C + [CH2]CC=O | 351 |
| tert-butyl | CC(C)(C)CCCC=O | [CH2]C(C)(C)C + [CH2]CC=O | 371 |
| allyl | C=CCCCCC=O | [CH2]CC=C + [CH2]CC=O | 373 |
| phenyl | O=CCCCc1ccccc1 | [CH2]CC=O + [CH2]c1ccccc1 | 325 |
| methoxycarbonyl | COC(=O)CCCC=O | [CH2]C(=O)OC + [CH2]CC=O | 362 |
| chloro | O=CCCCCl | [CH2]CC=O + [CH2]Cl | 373 |
| fluoro | O=CCCCF | [CH2]CC=O + [CH2]F | 387 |
| acetamido | CC(=O)NCCCC=O | [CH2]NC(C)=O + [CH2]CC=O | 355 |
| oxiranyl | O=CCCCC1CO1 | [CH2]CC=O + [CH2]C1CO1 | 367 |
| 4-pyridyl | O=CCCCc1ccncc1 | [CH2]CC=O + [CH2]c1ccncc1 | 329 |